Isomers (computed, gas phase, 298.15 K)

C10H8N2O4 (±3 kJ/mol):

| isomer | relative enthalpy (kJ/mol) |
| --- | --- |
| N#Cc1ccc(N(CC(=O)O)C(=O)O)cc1 | 0 |
| O=C[C@@H]1NC(=O)[C@H]1c1ccc([N+](=O)[O-])cc1 | 413 |

C5H6O2 (±0.7 kJ/mol):

| isomer | relative enthalpy (kJ/mol) |
| --- | --- |
| O=C/C=C\CC=O | 7 |
| O=C/C=C/CC=O | 0 |